Conformers (calculated, gas phase, atoms numbered as in the SMILES, hydrogens last, machine-learned potential, ±0.004 eV)

**C=Cc1nccc(B(O)OC(F)F)n1**

| conformer | shape | ΔE (eV) |
| --- | --- | --- |
| 1 | C1-C2-C3-N4 0°; C6-C7-B8-O9 180°; C7-B8-O9-H20 0°; C7-B8-O10-C11 -180°; B8-O10-C11-F12 -60°; hydrogen bond O9-H···N14 2.22 Å | 0.000 |
| 2 | C1-C2-C3-N4 178°; C6-C7-B8-O9 179°; C7-B8-O9-H20 0°; C7-B8-O10-C11 -180°; B8-O10-C11-F12 59°; hydrogen bond O9-H···N14 2.23 Å | 0.016 |
| 3 | C1-C2-C3-N4 0°; C6-C7-B8-O9 -12°; C7-B8-O9-H20 179°; C7-B8-O10-C11 -7°; B8-O10-C11-F12 -74° | 0.072 |
| 4 | C1-C2-C3-N4 173°; C6-C7-B8-O9 -4°; C7-B8-O9-H20 -180°; C7-B8-O10-C11 1°; B8-O10-C11-F12 -159° | 0.077 |
| 5 | C1-C2-C3-N4 0°; C6-C7-B8-O9 165°; C7-B8-O9-H20 3°; C7-B8-O10-C11 -10°; B8-O10-C11-F12 -158°; hydrogen bond O9-H···N14 2.14 Å | 0.123 |

**Br[C@H]1N[C@H]1[C@@H]1CO1**

| conformer | shape | ΔE (eV) |
| --- | --- | --- |
| 1 | N3-C4-C5-C6 -1° | 0.000 |
| 2 | N3-C4-C5-C6 -116° | 0.019 |
| 3 | N3-C4-C5-C6 -111° | 0.040 |
| 4 | N3-C4-C5-C6 -11° | 0.084 |
| 5 | N3-C4-C5-C6 110° | 0.136 |

13
Br[C@H]1N[C@H]1[C@@H]1CO1 conformer 1, 0.000 eV
Br 1.594 1.159 1.679
C 0.566 1.527 0.107
N 0.793 0.683 -1.037
C -0.506 0.623 -0.354
C -0.834 -0.646 0.348
C 0.081 -1.779 0.348
O -1.076 -1.771 -0.499
H 0.459 2.593 -0.022
H 0.750 1.216 -1.897
H -1.350 1.104 -0.836
H -1.540 -0.547 1.166
H 0.039 -2.484 1.168
H 1.023 -1.676 -0.171

13
Br[C@H]1N[C@H]1[C@@H]1CO1 conformer 2, 0.019 eV
Br 0.157 1.943 2.241
C -0.859 1.433 0.703
N -0.235 1.614 -0.584
C -0.521 0.248 -0.109
C 0.672 -0.591 0.163
C 0.911 -1.799 -0.621
O 0.388 -1.878 0.708
H -1.895 1.699 0.840
H -0.906 1.933 -1.272
H -1.360 -0.290 -0.536
H 1.514 -0.076 0.608
H 0.212 -2.069 -1.403
H 1.922 -2.167 -0.737

13
Br[C@H]1N[C@H]1[C@@H]1CO1 conformer 3, 0.040 eV
Br 1.808 -1.174 1.931
C -0.030 -0.680 1.727
N -0.397 0.715 1.620
C -0.532 -0.168 0.438
C 0.361 0.028 -0.731
C -0.188 0.524 -1.992
O 0.131 -0.860 -1.823
H -0.647 -1.288 2.369
H 0.436 1.287 1.527
H -1.557 -0.397 0.175
H 1.406 0.209 -0.510
H -1.246 0.743 -2.054
H 0.454 1.060 -2.678

13
Br[C@H]1N[C@H]1[C@@H]1CO1 conformer 4, 0.084 eV
Br 0.751 0.202 -2.416
C 0.452 -1.213 -1.156
N 1.142 -1.207 0.112
C -0.307 -0.931 0.077
C -0.876 0.421 0.331
C -0.103 1.541 0.857
O -0.986 0.804 1.704
H 0.388 -2.158 -1.671
H 1.667 -0.346 0.220
H -0.902 -1.736 0.490
H -1.758 0.654 -0.256
H 0.949 1.418 1.084
H -0.417 2.550 0.626

**Br[C@H]1N[C@@H]1[C@H]1CO1**

| conformer | shape | ΔE (eV) |
| --- | --- | --- |
| 1 | N3-C4-C5-C6 -116° | 0.000 |
| 2 | N3-C4-C5-C6 120° | 0.024 |
| 3 | N3-C4-C5-C6 112° | 0.084 |

13
Br[C@H]1N[C@@H]1[C@H]1CO1 conformer 1, 0.000 eV
Br -0.439 -0.904 -3.070
C 0.338 -0.415 -1.392
N 1.020 0.856 -1.331
C -0.241 0.667 -0.587
C -0.203 0.578 0.899
C -0.603 -0.641 1.599
O 0.781 -0.312 1.426
H 0.778 -1.268 -0.899
H 1.811 0.763 -0.701
H -1.069 1.225 -1.005
H -0.272 1.521 1.428
H -0.957 -0.583 2.619
H -0.944 -1.487 1.015

13
Br[C@H]1N[C@@H]1[C@H]1CO1 conformer 2, 0.024 eV
Br -2.309 1.097 -2.172
C -1.545 -0.081 -0.874
N -0.532 -1.025 -1.286
C -0.147 0.143 -0.465
C 0.310 -0.180 0.909
C 1.654 0.182 1.351
O 0.515 0.943 1.765
H -2.297 -0.443 -0.191
H -0.279 -0.877 -2.256
H 0.365 0.965 -0.950
H -0.182 -1.027 1.372
H 2.314 0.692 0.661
H 2.131 -0.390 2.135

13
Br[C@H]1N[C@@H]1[C@H]1CO1 conformer 3, 0.084 eV
Br 2.889 -1.928 -0.024
C 1.263 -1.142 0.594
N 1.355 0.196 1.131
C 0.629 -0.031 -0.133
C -0.851 0.077 -0.141
C -1.521 1.168 -0.847
O -1.488 -0.154 -1.393
H 0.645 -1.877 1.088
H 0.716 0.304 1.913
H 1.132 0.367 -1.004
H -1.356 -0.375 0.710
H -2.495 1.501 -0.517
H -0.918 1.894 -1.378